**Conformers (computed, isolated molecules, atoms numbered as in the SMILES, hydrogens last, ±0.004 eV)**

C[C@]1(COC(F)F)N[C@@H]2CC[C@H](COc3ncn[nH]3)[C@@H]2S1:

conformer	shape	energy above the lowest (eV)
1	C1-C2-C3-O4 -175°; C2-C3-O4-C5 168°; C3-O4-C5-F6 -63°; C11-C12-C13-O14 -177°; C12-C13-O14-C15 -179°; hydrogen bond N8-H···O4 2.18 Å	0.000
2	C1-C2-C3-O4 -59°; C2-C3-O4-C5 -127°; C3-O4-C5-F6 -59°; C11-C12-C13-O14 -173°; C12-C13-O14-C15 -77°	0.009
3	C1-C2-C3-O4 -61°; C2-C3-O4-C5 -134°; C3-O4-C5-F6 -56°; C11-C12-C13-O14 162°; C12-C13-O14-C15 148°	0.024
4	C1-C2-C3-O4 -56°; C2-C3-O4-C5 -87°; C3-O4-C5-F6 179°; C11-C12-C13-O14 163°; C12-C13-O14-C15 -79°	0.053
5	C1-C2-C3-O4 -64°; C2-C3-O4-C5 176°; C3-O4-C5-F6 69°; C11-C12-C13-O14 67°; C12-C13-O14-C15 178°	0.078

C[C@@]1(COCSc2nnon2)CC[C@@H](NO)CC1:

conformer	shape	energy above the lowest (eV)
1	C1-C2-C3-O4 61°; C2-C3-O4-C5 -178°; C3-O4-C5-S6 71°; O4-C5-S6-C7 63°; C5-S6-C7-N8 36°; C1 on C2 axial; C3 on C2 equatorial; N15 on C14 equatorial	0.000
2	C1-C2-C3-O4 -179°; C2-C3-O4-C5 -168°; C3-O4-C5-S6 72°; O4-C5-S6-C7 68°; C5-S6-C7-N8 -172°; C1 on C2 axial; C3 on C2 equatorial; N15 on C14 equatorial	0.006
3	C1-C2-C3-O4 179°; C2-C3-O4-C5 172°; C3-O4-C5-S6 73°; O4-C5-S6-C7 -93°; C5-S6-C7-N8 -32°; C1 on C2 axial; C3 on C2 equatorial; N15 on C14 equatorial	0.063
4	C1-C2-C3-O4 -179°; C2-C3-O4-C5 -167°; C3-O4-C5-S6 81°; O4-C5-S6-C7 -172°; C5-S6-C7-N8 178°; C1 on C2 axial; C3 on C2 equatorial; N15 on C14 equatorial	0.088
5	C1-C2-C3-O4 -65°; C2-C3-O4-C5 106°; C3-O4-C5-S6 171°; O4-C5-S6-C7 68°; C5-S6-C7-N8 21°; C1 on C2 axial; C3 on C2 equatorial; N15 on C14 equatorial	0.159

C[C@]1(COc2ccccc2)C[C@H](Cl)[C@@H](Cl)CCN1:

conformer	shape	energy above the lowest (eV)
1	C1-C2-C3-O4 64°; C2-C3-O4-C5 178°; C3-O4-C5-C6 1°	0.000
2	C1-C2-C3-O4 -55°; C2-C3-O4-C5 -177°; C3-O4-C5-C6 -3°	0.007
3	C1-C2-C3-O4 -54°; C2-C3-O4-C5 179°; C3-O4-C5-C6 -178°	0.007
4	C1-C2-C3-O4 -73°; C2-C3-O4-C5 -179°; C3-O4-C5-C6 178°	0.042

C[C@]1(COc2onnc2NOC(=O)OCC(F)F)CCSC1:

conformer	shape	energy above the lowest (eV)
1	C1-C2-C3-O4 -179°; C2-C3-O4-C5 103°; C3-O4-C5-O6 179°; N8-C9-N10-O11 -82°; C9-N10-O11-C12 121°; hydrogen bond N10-H···O13 1.99 Å	0.000
2	C1-C2-C3-O4 -62°; C2-C3-O4-C5 -173°; C3-O4-C5-O6 170°; N8-C9-N10-O11 -86°; C9-N10-O11-C12 -156°	0.079
3	C1-C2-C3-O4 63°; C2-C3-O4-C5 -172°; C3-O4-C5-O6 173°; N8-C9-N10-O11 -98°; C9-N10-O11-C12 -139°; hydrogen bond N10-H···O13 2.03 Å	0.132
4	C1-C2-C3-O4 -180°; C2-C3-O4-C5 165°; C3-O4-C5-O6 -10°; N8-C9-N10-O11 -148°; C9-N10-O11-C12 -100°	0.231

C[C@]1(CS)N[C@H](C[C@H](O)F)CS1:

conformer	shape	energy above the lowest (eV)
1	C1-C2-C3-S4 64°; C2-C3-S4-H18 68°; N5-C6-C7-C8 67°; C6-C7-C8-O9 -179°; C7-C8-O9-H24 174°	0.000
2	C1-C2-C3-S4 -60°; C2-C3-S4-H18 -54°; N5-C6-C7-C8 -180°; C6-C7-C8-O9 -61°; C7-C8-O9-H24 175°	0.030
3	C1-C2-C3-S4 -179°; C2-C3-S4-H18 -59°; N5-C6-C7-C8 153°; C6-C7-C8-O9 58°; C7-C8-O9-H24 175°	0.046
4	C1-C2-C3-S4 -66°; C2-C3-S4-H18 -98°; N5-C6-C7-C8 -60°; C6-C7-C8-O9 50°; C7-C8-O9-H24 -30°; hydrogen bond O9-H···N5 1.89 Å	0.047
5	C1-C2-C3-S4 -58°; C2-C3-S4-H18 85°; N5-C6-C7-C8 67°; C6-C7-C8-O9 -177°; C7-C8-O9-H24 174°	0.056

C[C@]1(CS)N[C@H](C[C@@H](O)F)CS1:

conformer	shape	energy above the lowest (eV)
1	C1-C2-C3-S4 65°; C2-C3-S4-H18 69°; N5-C6-C7-C8 67°; C6-C7-C8-O9 -60°; C7-C8-O9-H24 37°; hydrogen bond O9-H···N5 1.95 Å	0.000
2	C1-C2-C3-S4 -172°; C2-C3-S4-H18 -61°; N5-C6-C7-C8 56°; C6-C7-C8-O9 -65°; C7-C8-O9-H24 36°; hydrogen bond O9-H···N5 1.90 Å	0.035
3	C1-C2-C3-S4 -60°; C2-C3-S4-H18 82°; N5-C6-C7-C8 67°; C6-C7-C8-O9 -59°; C7-C8-O9-H24 39°; hydrogen bond O9-H···N5 1.96 Å	0.042
4	C1-C2-C3-S4 65°; C2-C3-S4-H18 -85°; N5-C6-C7-C8 67°; C6-C7-C8-O9 -60°; C7-C8-O9-H24 38°; hydrogen bond O9-H···N5 1.95 Å	0.049
5	C1-C2-C3-S4 64°; C2-C3-S4-H18 68°; N5-C6-C7-C8 66°; C6-C7-C8-O9 67°; C7-C8-O9-H24 -171°	0.124